# Reaction energies (calculated, isolated molecules, 298.15 K, ±0.8 kcal/mol)

| reaction | heat of reaction (kcal/mol) |
| --- | --- |
| Fc1cccc(NCCl)c1 + chlorine, ClCl = Fc1cc(Cl)cc(NCCl)c1 + hydrogen chloride, Cl | -28.6 |
| Fc1cccc(NCCl)c1 + chlorine, ClCl = Fc1cccc(NC(Cl)Cl)c1 + hydrogen chloride, Cl | -25.3 |
| Fc1cccc(NCCl)c1 + nitric acid, O[N+](=O)[O-] = O=[N+]([O-])c1cc(F)cc(NCCl)c1 + water, O | -29.2 |
| Fc1cccc(NCCl)c1 + nitric acid, O[N+](=O)[O-] = O=[N+]([O-])c1ccc(NCCl)cc1F + water, O | -24.2 |
| Fc1cccc(NCCl)c1 + chlorine, ClCl = Fc1cccc(NCCl)c1Cl + hydrogen chloride, Cl | -27.5 |
| Fc1cccc(NCCl)c1 + water, O = OCNc1cccc(F)c1 + hydrogen chloride, Cl | 4.1 |
| CC(=O)OCN(C)C(=O)CC(F)(F)F + water, O = CNCOC(C)=O + O=C(O)CC(F)(F)F | 2.1 |
| CC(=O)OCN(C)C(=O)CC(F)(F)F + methane, C = CCC(=O)N(C)COC(C)=O + fluoroform, FC(F)F | 4.8 |
| CC(=O)OCN(C)C(=O)CC(F)(F)F + methane, C = CC(=O)OCN(C)C=O + CCC(F)(F)F | 0.2 |
| CC(=O)OCN(C)C(=O)CC(F)(F)F + water, O = acetic acid, CC(=O)O + CN(CO)C(=O)CC(F)(F)F | 0.8 |
| CC(=O)OCN(C)C(=O)CC(F)(F)F + chlorine, ClCl = CC(=O)OCN(CCl)C(=O)CC(F)(F)F + hydrogen chloride, Cl | -30.1 |
| CC(=O)OCN(C)C(=O)CC(F)(F)F + chlorine, ClCl = CN(COC(=O)CCl)C(=O)CC(F)(F)F + hydrogen chloride, Cl | -24.5 |